Calculated geometry (isolated molecules, Å, at the energy minimum)

26
C10H14OS
C 2.163 1.442 -0.777
H -0.744 -1.005 -2.263
H -3.817 2.305 2.371
C 0.207 -1.222 -0.346
C -2.947 1.663 2.291
S 3.251 0.015 -0.593
C -1.779 0.107 -0.767
H 0.879 -1.222 1.682
H 2.013 1.665 -1.831
H 3.180 -1.870 -1.993
C 1.347 -2.047 -0.868
H 0.971 -2.809 -1.557
H -3.084 0.783 2.923
H 2.676 2.280 -0.311
C 0.130 -0.859 0.991
C 2.398 -1.216 -1.608
C -0.773 -0.730 -1.216
C -0.877 -0.016 1.465
O -2.854 1.302 0.927
H 1.832 -2.568 -0.042
H 1.204 1.287 -0.289
H -0.901 0.244 2.512
C -1.832 0.473 0.580
H -2.060 2.208 2.618
H -2.537 0.486 -1.437
H 1.954 -0.699 -2.461

Structure: COc1ccc(CCSC)cc1

21
C7H11NO2
H 0.220 -1.182 -3.630
H -0.346 -1.357 1.367
C 0.523 -0.838 1.767
O -0.971 -0.242 -0.752
H 0.950 -1.696 -2.100
H -0.641 0.675 2.713
C -0.108 1.459 0.779
H 0.807 -1.329 2.698
C 1.612 -1.011 0.806
H -1.622 1.715 -0.732
H -0.741 -2.088 -2.424
O -0.113 1.050 -2.383
C -1.293 0.958 -0.026
H -0.323 2.483 1.088
C 0.207 0.639 2.026
H 1.053 1.093 2.543
C 0.035 -1.343 -2.574
H 0.762 1.509 0.122
C -0.343 -0.043 -1.936
N 2.457 -1.128 0.026
H -2.123 0.677 0.620

Structure: CC(=O)OCCCCC#N

34
C14H18N2
C -0.623 -0.283 0.479
H -2.226 -4.333 3.174
H -0.522 -6.263 2.169
H -1.321 0.078 1.228
H 2.082 1.819 -1.877
H -0.444 -4.237 -0.091
H -1.992 -2.285 1.705
H -1.918 -7.048 1.404
H -3.334 -5.572 2.547
H 3.787 6.006 -2.928
C -1.165 -3.932 0.659
H -0.607 -6.415 0.405
H 2.887 7.111 -2.078
H 0.856 0.324 -0.966
C 0.813 3.085 -0.680
C -2.775 -4.676 2.288
N -1.895 -4.977 1.184
C 0.532 4.422 -0.384
C -1.296 -2.618 0.946
C 0.059 2.029 -0.010
H -3.481 -3.900 1.998
C 0.159 0.702 -0.225
H 0.968 6.490 -0.747
C 2.216 5.203 -1.926
C 1.215 5.465 -0.992
H -0.241 4.649 0.339
H -0.657 2.368 0.733
H 3.281 3.648 -2.958
N 2.869 6.245 -2.591
C 1.822 2.836 -1.620
C -1.196 -6.240 1.303
C 2.509 3.870 -2.232
C -0.532 -1.612 0.252
H 0.167 -1.959 -0.505

Structure: CN(C)/C=C/C=C/C=C/c1ccc(N)cc1

34
C14H18N2
H 1.515 2.797 3.872
H -2.828 -5.266 -1.598
C 0.588 4.684 1.213
H 0.670 5.038 3.329
H 0.251 6.251 -0.030
C 0.845 4.322 2.536
H 0.114 0.158 0.294
C -2.005 -5.182 -2.317
H -2.365 -5.495 -3.295
C 0.830 3.746 0.208
C 1.712 -0.420 1.659
H -0.019 -4.247 -1.004
H -3.149 -2.553 -2.117
H 1.513 1.785 -0.281
H -1.086 -1.375 -1.253
N -1.485 -3.832 -2.402
C 1.298 2.478 0.520
H -2.971 -3.273 -3.731
C 2.034 0.766 2.217
C 1.319 3.055 2.839
C -2.428 -2.853 -2.887
H 1.149 -2.716 0.433
N 0.053 5.938 0.906
C 0.732 -0.667 0.626
H 0.658 4.017 -0.827
H -1.896 -1.965 -3.226
H 2.722 0.747 3.055
C -0.469 -2.193 -0.903
C 1.536 2.095 1.844
H 0.269 6.653 1.581
H -1.209 -5.857 -2.011
C 0.527 -1.892 0.094
H 2.208 -1.302 2.050
C -0.633 -3.442 -1.393

Structure: CN(C)/C=C/C=C/C=C\c1ccc(N)cc1